# Conformers, calculated (isolated molecules, atoms numbered as in the SMILES, hydrogens last, ±0.004 eV)

## COC(=O)CCc1cccc(C(=O)O)c1

conformer: shape, ΔE (eV)
1: C1-O2-C3-O4 1°; O2-C3-C5-C6 -153°; C3-C5-C6-C7 69°; C5-C6-C7-C8 -96°; C10-C11-C12-O13 179°, 0.000
2: C1-O2-C3-O4 1°; O2-C3-C5-C6 -152°; C3-C5-C6-C7 69°; C5-C6-C7-C8 -96°; C10-C11-C12-O13 -1°, 0.005
3: C1-O2-C3-O4 0°; O2-C3-C5-C6 -139°; C3-C5-C6-C7 68°; C5-C6-C7-C8 84°; C10-C11-C12-O13 180°, 0.032
4: C1-O2-C3-O4 0°; O2-C3-C5-C6 -178°; C3-C5-C6-C7 -179°; C5-C6-C7-C8 92°; C10-C11-C12-O13 -179°, 0.036

## NNc1ccc(NC(=O)CNO)cc1

1: H15-N1-N2-C3 -85°; N1-N2-C3-C4 -156°; C5-C6-N7-C8 1°; C6-N7-C8-O9 2°; N7-C8-C10-N11 22°, 0.000
2: H15-N1-N2-C3 -91°; N1-N2-C3-C4 -25°; C5-C6-N7-C8 179°; C6-N7-C8-O9 -1°; N7-C8-C10-N11 -22°, 0.035
3: H15-N1-N2-C3 33°; N1-N2-C3-C4 25°; C5-C6-N7-C8 3°; C6-N7-C8-O9 0°; N7-C8-C10-N11 31°; hydrogen bond N7-H···O12 1.94 Å, 0.040
4: H15-N1-N2-C3 -33°; N1-N2-C3-C4 -26°; C5-C6-N7-C8 -177°; C6-N7-C8-O9 0°; N7-C8-C10-N11 31°; hydrogen bond N7-H···O12 1.94 Å, 0.045
5: H15-N1-N2-C3 -150°; N1-N2-C3-C4 26°; C5-C6-N7-C8 176°; C6-N7-C8-O9 0°; N7-C8-C10-N11 -30°; hydrogen bond N7-H···O12 1.95 Å, 0.084

## N#C[C@H](Cl)CCC1CC1

1: C2-C3-C5-C6 -61°; C3-C5-C6-C7 -60°; C5-C6-C7-C8 161°, 0.000
2: C2-C3-C5-C6 -174°; C3-C5-C6-C7 61°; C5-C6-C7-C8 -161°, 0.008

## O=CC/C(O)=C/CF

1: O1-C2-C3-C4 -22°; C2-C3-C4-O5 48°; C3-C4-O5-H12 -35°; C4-C6-C7-F8 -126°; hydrogen bond O5-H···O1 1.90 Å, 0.000
2: O1-C2-C3-C4 -27°; C2-C3-C4-O5 49°; C3-C4-O5-H12 -32°; C4-C6-C7-F8 114°; hydrogen bond O5-H···O1 1.91 Å, 0.007
3: O1-C2-C3-C4 -136°; C2-C3-C4-O5 -69°; C3-C4-O5-H12 178°; C4-C6-C7-F8 1°, 0.012
4: O1-C2-C3-C4 -144°; C2-C3-C4-O5 63°; C3-C4-O5-H12 -171°; C4-C6-C7-F8 -27°, 0.024
5: O1-C2-C3-C4 -140°; C2-C3-C4-O5 -72°; C3-C4-O5-H12 -24°; C4-C6-C7-F8 -124°, 0.170

## CCOCN(c1cnon1)[C@H]1C[C@](Br)(C(=O)O)c2ncnnc21

1: C1-C2-O3-C4 -179°; C2-O3-C4-N5 68°; O3-C4-N5-C6 72°; C4-N5-C6-C7 -22°; C4-N5-C11-C12 142°, 0.000
2: C1-C2-O3-C4 -179°; C2-O3-C4-N5 71°; O3-C4-N5-C6 70°; C4-N5-C6-C7 -22°; C4-N5-C11-C12 -79°; hydrogen bond O17-H···N19 1.97 Å, 0.023
3: C1-C2-O3-C4 -179°; C2-O3-C4-N5 -69°; O3-C4-N5-C6 -66°; C4-N5-C6-C7 5°; C4-N5-C11-C12 114°, 0.030
4: C1-C2-O3-C4 177°; C2-O3-C4-N5 -171°; O3-C4-N5-C6 -85°; C4-N5-C6-C7 -23°; C4-N5-C11-C12 -82°, 0.048
5: C1-C2-O3-C4 83°; C2-O3-C4-N5 -161°; O3-C4-N5-C6 -83°; C4-N5-C6-C7 -23°; C4-N5-C11-C12 -82°, 0.081

## CCOCN(c1cnon1)[C@H]1C[C@@](Br)(C(=O)O)c2ncnnc21

1: C1-C2-O3-C4 178°; C2-O3-C4-N5 68°; O3-C4-N5-C6 74°; C4-N5-C6-C7 -22°; C4-N5-C11-C12 142°; hydrogen bond O17-H···N19 1.94 Å, 0.000
2: C1-C2-O3-C4 77°; C2-O3-C4-N5 72°; O3-C4-N5-C6 -103°; C4-N5-C6-C7 -10°; C4-N5-C11-C12 126°; hydrogen bond O17-H···N19 1.93 Å, 0.043
3: C1-C2-O3-C4 177°; C2-O3-C4-N5 -174°; O3-C4-N5-C6 -89°; C4-N5-C6-C7 -23°; C4-N5-C11-C12 -84°; hydrogen bond O17-H···N19 1.95 Å, 0.064
4: C1-C2-O3-C4 -178°; C2-O3-C4-N5 80°; O3-C4-N5-C6 -102°; C4-N5-C6-C7 174°; C4-N5-C11-C12 -85°; hydrogen bond O17-H···N19 1.97 Å, 0.086
5: C1-C2-O3-C4 -179°; C2-O3-C4-N5 -70°; O3-C4-N5-C6 -72°; C4-N5-C6-C7 20°; C4-N5-C11-C12 -73°, 0.112